## Proton affinities (computed, gas phase, 298.15 K, ±0.02 eV)

### CC(C)c1ccc(C(=O)O)[nH]1

ion formed,atom,proton affinity (eV)
CC(C)c1ccc(C(O)=[OH+])[nH]1,O,9.006

### CC(C)c1ccc(C(N)=O)[nH]1

ion formed,atom,proton affinity (eV)
CC(C)c1ccc(C(N)=[OH+])[nH]1,O,9.389

### CC(C)c1ccc(CN)[nH]1

ion formed,atom,proton affinity (eV)
CC(C)c1ccc(C[NH3+])[nH]1,N,9.577

### CC(C)c1ccc(N(C)C)[nH]1

ion formed,atom,proton affinity (eV)
CC(C)c1ccc([NH+](C)C)[nH]1,N,9.687